Bonds broken and formed (computed, gas phase, 298.15 K, bond dissociation enthalpies in kJ/mol, machine-learned potential, ±3 kJ/mol)

CC(=O)NC1CC1[N+](=O)[O-] + hydrogen peroxide, OO -> CC(=O)NO + O=[N+]([O-])C1CC1O
Broken: N-C in CC(=O)NC1CC1[N+](=O)[O-] 432, O-O in hydrogen peroxide, OO 210
Formed: N-O in CC(=O)NO 294, C-O in O=[N+]([O-])C1CC1O 431
ΔH = 642 - 725 = -83 kJ/mol

CC(=O)NC1CC1c1ccc(C(F)(F)F)cc1 + water, O -> CC(=O)NC1C(O)C1c1ccc(C(F)(F)F)cc1 + hydrogen, [H][H]
Broken: C-H in CC(=O)NC1CC1c1ccc(C(F)(F)F)cc1 457, O-H in water, O 496
Formed: C-O in CC(=O)NC1C(O)C1c1ccc(C(F)(F)F)cc1 438, H-H in hydrogen, [H][H] 435
ΔH = 953 - 873 = 80 kJ/mol